Vibrations, computed (isolated molecules, harmonic)

**FC(F)(F)NC(=S)NBr, C2H2BrF3N2S**

Vibrational wavenumbers, cm⁻¹: 39, 88, 98, 124, 176, 274, 338, 364, 436, 452, 529, 576, 598, 639, 730, 763, 817, 976, 1159, 1242, 1244, 1297, 1314, 1448, 1566, 3575, 3600
Zero-point energy: 35.0 kcal/mol
Entropy at 298.15 K (vibrations below 60 cm^-1 counted as 60): 413.8 J/(mol K)
Rotational constants (GHz): 1.468, 0.533, 0.422

**FC(F)(F)NC(=S)NS, C2H3F3N2S2**

Vibrational wavenumbers, cm⁻¹: 40, 87, 99, 134, 199, 300, 320, 394, 408, 470, 479, 558, 570, 608, 653, 735, 808, 868, 977, 1014, 1163, 1240, 1256, 1304, 1326, 1482, 1561, 2619, 3568, 3612
Zero-point energy: 41.2 kcal/mol
Entropy at 298.15 K (vibrations below 60 cm^-1 counted as 60): 407.7 J/(mol K)
Rotational constants (GHz): 1.586, 0.816, 0.596

**FC(F)(F)ONC(=S)Nc1ccco1, C6H5F3N2O2S**

Vibrational wavenumbers, cm⁻¹: 35, 42, 54, 71, 107, 138, 211, 245, 286, 323, 357, 441, 488, 519, 540, 596, 604, 619, 645, 656, 687, 734, 747, 769, 813, 872, 880, 897, 916, 1003, 1030, 1049, 1099, 1170, 1200, 1241, 1256, 1266, 1284, 1305, 1377, 1413, 1487, 1562, 1610, 1658, 3268, 3302, 3310, 3555, 3596
Zero-point energy: 76.2 kcal/mol
Entropy at 298.15 K (vibrations below 60 cm^-1 counted as 60): 473.9 J/(mol K)
Rotational constants (GHz): 1.034, 0.343, 0.271

**FC(F)(F)ONC(=S)Nc1cccs1, C6H5F3N2OS2**

Vibrational wavenumbers, cm⁻¹: 32, 33, 53, 70, 107, 135, 193, 229, 273, 308, 343, 433, 474, 489, 505, 545, 572, 597, 619, 646, 654, 689, 696, 700, 757, 780, 810, 856, 880, 909, 928, 1044, 1073, 1100, 1191, 1242, 1255, 1270, 1303, 1304, 1387, 1393, 1478, 1494, 1550, 1623, 3207, 3228, 3255, 3551, 3592
Zero-point energy: 74.1 kcal/mol
Entropy at 298.15 K (vibrations below 60 cm^-1 counted as 60): 482.5 J/(mol K)
Rotational constants (GHz): 1.046, 0.290, 0.237